**Bond strengths (calculated, gas phase, 298.15 K, ±0.5 kcal/mol)**

CC(=O)Nc1ccc(C=O)s1:

bond	radicals formed	bond dissociation enthalpy (kcal/mol)
C-N	C[C]=O + [NH]c1ccc(C=O)s1	75.5
N-H	CC(=O)[N]c1ccc(C=O)s1 + [H]	87.8
C-H	CC(=O)Nc1ccc([C]=O)s1 + [H]	89.9
C-C	[CH3] + O=[C]Nc1ccc(C=O)s1	90.2
C-H	[CH2]C(=O)Nc1ccc(C=O)s1 + [H]	98.5
C-C	CC(=O)Nc1cc[c]s1 + [CH]=O	105.6
C-N	CC([NH])=O + O=Cc1cc[c]s1	113.1
C-H	CC(=O)Nc1c[c]c(C=O)s1 + [H]	115.9
C-H	CC(=O)Nc1[c]cc(C=O)s1 + [H]	116.3

CC(=O)Nc1ccc(N)s1:

bond	radicals formed	bond dissociation enthalpy (kcal/mol)
C-N	C[C]=O + [NH]c1ccc(N)s1	70.2
N-H	CC(=O)[N]c1ccc(N)s1 + [H]	77.2
N-H	CC(=O)Nc1ccc([NH])s1 + [H]	78.1
C-C	[CH3] + Nc1ccc(N[C]=O)s1	89.6
C-H	[CH2]C(=O)Nc1ccc(N)s1 + [H]	97.3
C-N	CC(=O)Nc1cc[c]s1 + [NH2]	104.0
C-N	CC([NH])=O + Nc1cc[c]s1	111.6
C-H	CC(=O)Nc1[c]cc(N)s1 + [H]	115.7
C-H	CC(=O)Nc1c[c]c(N)s1 + [H]	115.9

CC(=O)Nc1ccc(O)s1:

bond	radicals formed	bond dissociation enthalpy (kcal/mol)
O-H	CC(=O)Nc1ccc([O])s1 + [H]	66.3
C-N	C[C]=O + [NH]c1ccc(O)s1	71.5
N-H	CC(=O)[N]c1ccc(O)s1 + [H]	79.3
C-C	[CH3] + O=[C]Nc1ccc(O)s1	89.8
C-H	[CH2]C(=O)Nc1ccc(O)s1 + [H]	97.4
C-O	CC(=O)Nc1cc[c]s1 + [OH]	109.8
C-N	CC([NH])=O + Oc1cc[c]s1	111.9
C-H	CC(=O)Nc1[c]cc(O)s1 + [H]	115.8
C-H	CC(=O)Nc1c[c]c(O)s1 + [H]	116.3

CC(=O)Nc1ccc(OC(C)=O)s1:

bond	radicals formed	bond dissociation enthalpy (kcal/mol)
C-O	CC(=O)Nc1ccc([O])s1 + C[C]=O	56.2
C-N	C[C]=O + CC(=O)Oc1ccc([NH])s1	73.6
N-H	CC(=O)[N]c1ccc(OC(C)=O)s1 + [H]	82.6
C-C	[CH3] + CC(=O)Oc1ccc(N[C]=O)s1	90.1
C-C	CC(=O)Nc1ccc(O[C]=O)s1 + [CH3]	93.4
C-H	[CH2]C(=O)Nc1ccc(OC(C)=O)s1 + [H]	97.6
C-H	[CH2]C(=O)Oc1ccc(NC(C)=O)s1 + [H]	98.0
C-O	CC(=O)Nc1cc[c]s1 + CC([O])=O	99.7
C-N	CC([NH])=O + CC(=O)Oc1cc[c]s1	112.2
C-H	CC(=O)Nc1[c]cc(OC(C)=O)s1 + [H]	115.9
C-H	CC(=O)Nc1c[c]c(OC(C)=O)s1 + [H]	116.2

CC(=O)Nc1ccc(S)s1:

bond	radicals formed	bond dissociation enthalpy (kcal/mol)
S-H	CC(=O)Nc1ccc([S])s1 + [H]	72.2
C-N	C[C]=O + [NH]c1ccc(S)s1	74.3
N-H	CC(=O)[N]c1ccc(S)s1 + [H]	82.9
C-C	[CH3] + O=[C]Nc1ccc(S)s1	90.2
C-S	CC(=O)Nc1cc[c]s1 + [SH]	92.4
C-H	[CH2]C(=O)Nc1ccc(S)s1 + [H]	97.7
C-N	CC([NH])=O + Sc1cc[c]s1	112.1
C-H	CC(=O)Nc1[c]cc(S)s1 + [H]	115.9
C-H	CC(=O)Nc1c[c]c(S)s1 + [H]	116.1